**Conformers, computed (isolated molecules, atoms numbered as in the SMILES, hydrogens last, ±0.1 kcal/mol)**

O[C@@H]1O[C@@H]1c1ccco1

conformer: shape | relative energy (kcal/mol)
- 1: H10-O1-C2-O3 49°; O3-C4-C5-C6 136° | 0.00
- 2: H10-O1-C2-O3 58°; O3-C4-C5-C6 -9° | 0.28
- 3: H10-O1-C2-O3 41°; O3-C4-C5-C6 -107° | 2.05

CSc1cscc1N(O)C(F)(F)F

- 1: C1-S2-C3-C4 -108°; C6-C7-N8-O9 -105°; C7-N8-O9-H19 -98°; C7-N8-C10-F11 -64° | 0.00
- 2: C1-S2-C3-C4 82°; C6-C7-N8-O9 136°; C7-N8-O9-H19 58°; C7-N8-C10-F11 169° | 1.82

O=C(O[C@@H](O)[C@@H]1CC[C@@H](CCS)CN1)N1CC[C@@H]2CCN[C@]2(F)C1

- 1: O1-C2-O3-C4 1°; C2-O3-C4-O5 64°; O3-C4-O5-H26 -71°; O3-C4-C6-C7 180°; C8-C9-C10-C11 -174°; C4 on C6 equatorial; C10 on C9 equatorial; hydrogen bond O5-H···O1 2.10 Å | 0.00
- 2: O1-C2-O3-C4 -2°; C2-O3-C4-O5 65°; O3-C4-O5-H26 -66°; O3-C4-C6-C7 59°; C8-C9-C10-C11 -172°; C4 on C6 equatorial; C10 on C9 equatorial; hydrogen bond O5-H···O1 2.06 Å | 5.69
- 3: O1-C2-O3-C4 -17°; C2-O3-C4-O5 -60°; O3-C4-O5-H26 108°; O3-C4-C6-C7 33°; C8-C9-C10-C11 60°; C4 on C6 equatorial; C10 on C9 equatorial; hydrogen bond O5-H···N14 1.99 Å; hydrogen bond N14-H···O1 1.96 Å | 5.90
- 4: O1-C2-O3-C4 8°; C2-O3-C4-O5 121°; O3-C4-O5-H26 57°; O3-C4-C6-C7 47°; C8-C9-C10-C11 -57°; C4 on C6 equatorial; C10 on C9 equatorial | 5.96
- 5: O1-C2-O3-C4 0°; C2-O3-C4-O5 65°; O3-C4-O5-H26 -69°; O3-C4-C6-C7 -71°; C8-C9-C10-C11 -57°; C4 on C6 equatorial; C10 on C9 equatorial; hydrogen bond O5-H···O1 2.10 Å | 8.18

O=C(O[C@@H](O)[C@@H]1CC[C@@H](CCS)CN1)N1CC[C@H]2CCN[C@@]2(F)C1

- 1: O1-C2-O3-C4 -3°; C2-O3-C4-O5 66°; O3-C4-O5-H26 -69°; O3-C4-C6-C7 178°; C8-C9-C10-C11 -176°; C4 on C6 equatorial; C10 on C9 equatorial; hydrogen bond O5-H···O1 2.08 Å | 0.00
- 2: O1-C2-O3-C4 -5°; C2-O3-C4-O5 68°; O3-C4-O5-H26 -69°; O3-C4-C6-C7 176°; C8-C9-C10-C11 177°; hydrogen bond O5-H···O1 2.10 Å | 1.55
- 3: O1-C2-O3-C4 0°; C2-O3-C4-O5 159°; O3-C4-O5-H26 145°; O3-C4-C6-C7 -49°; C8-C9-C10-C11 -175°; C4 on C6 equatorial; C10 on C9 equatorial; hydrogen bond O5-H···N14 2.13 Å | 3.39
- 4: O1-C2-O3-C4 7°; C2-O3-C4-O5 155°; O3-C4-O5-H26 147°; O3-C4-C6-C7 -51°; C8-C9-C10-C11 -58°; C4 on C6 equatorial; C10 on C9 equatorial; hydrogen bond O5-H···N14 2.15 Å | 3.41

O=C(O[C@@H](O)[C@H]1CC[C@@H](CCS)CN1)N1CC[C@H]2CCN[C@@]2(F)C1

- 1: O1-C2-O3-C4 -24°; C2-O3-C4-O5 75°; O3-C4-O5-H26 -65°; O3-C4-C6-C7 -72°; C8-C9-C10-C11 -54°; C4 on C6 equatorial; C10 on C9 axial; hydrogen bond O5-H···O1 2.10 Å | 0.00
- 2: O1-C2-O3-C4 -15°; C2-O3-C4-O5 78°; O3-C4-O5-H26 -68°; O3-C4-C6-C7 -56°; C8-C9-C10-C11 -53°; hydrogen bond O5-H···O1 2.24 Å | 7.38
- 3: O1-C2-O3-C4 -12°; C2-O3-C4-O5 64°; O3-C4-O5-H26 -64°; O3-C4-C6-C7 -69°; C8-C9-C10-C11 178°; C4 on C6 equatorial; C10 on C9 axial; hydrogen bond O5-H···O1 2.04 Å | 7.71
- 4: O1-C2-O3-C4 12°; C2-O3-C4-O5 95°; O3-C4-O5-H26 59°; O3-C4-C6-C7 63°; C8-C9-C10-C11 52°; C4 on C6 equatorial; C10 on C9 axial | 8.57
- 5: O1-C2-O3-C4 2°; C2-O3-C4-O5 123°; O3-C4-O5-H26 -79°; O3-C4-C6-C7 51°; C8-C9-C10-C11 176°; C4 on C6 equatorial; C10 on C9 axial | 10.01

O=C(O[C@@H](O)[C@H]1CC[C@H](CCS)CN1)N1CC[C@@H]2CCN[C@]2(F)C1

- 1: O1-C2-O3-C4 -6°; C2-O3-C4-O5 70°; O3-C4-O5-H26 -70°; O3-C4-C6-C7 -66°; C8-C9-C10-C11 -55°; C4 on C6 equatorial; C10 on C9 equatorial; hydrogen bond O5-H···O1 2.15 Å | 0.00
- 2: O1-C2-O3-C4 4°; C2-O3-C4-O5 136°; O3-C4-O5-H26 140°; O3-C4-C6-C7 68°; C8-C9-C10-C11 173°; C4 on C6 equatorial; C10 on C9 equatorial; hydrogen bond O5-H···N14 2.11 Å | 1.07
- 3: O1-C2-O3-C4 0°; C2-O3-C4-O5 67°; O3-C4-O5-H26 -71°; O3-C4-C6-C7 50°; C8-C9-C10-C11 -55°; C4 on C6 equatorial; C10 on C9 equatorial; hydrogen bond O5-H···O1 2.15 Å | 3.28
- 4: O1-C2-O3-C4 -3°; C2-O3-C4-O5 65°; O3-C4-O5-H26 -68°; O3-C4-C6-C7 -62°; C8-C9-C10-C11 73°; hydrogen bond O5-H···O1 2.08 Å | 4.49
- 5: O1-C2-O3-C4 -11°; C2-O3-C4-O5 148°; O3-C4-O5-H26 -70°; O3-C4-C6-C7 -64°; C8-C9-C10-C11 62°; C4 on C6 equatorial; C10 on C9 equatorial | 5.46